A distorted molecule: calculated positions (Å), relaxed positions (Å), forces (eV/Å, ±0.009) and work on the way back, half of force times distance (eV); atoms in the order of the SMILES, hydrogens last

**Cc1ccc([C@H]2C=C[C@H](OC(F)(F)F)C=C2)cc1**

atom  x (Å)   y (Å)   z (Å)   x0 (Å)  y0 (Å)  z0 (Å)  Fx (eV/Å)  Fy (eV/Å)  Fz (eV/Å)  work (eV)
C1    2.579   0.825   4.435   2.579   0.802   4.431   -1.238     -1.256     -0.949     0.016
C2    1.625   0.777   3.221   1.640   0.789   3.259   0.515      1.171      2.989      0.068
C3    0.438   1.489   3.263   0.436   1.487   3.288   0.353      0.578      1.768      0.021
C4    -0.430  1.425   2.220   -0.440  1.448   2.206   -2.093     0.893      -0.998     0.028
C5    -0.122  0.694   1.082   -0.133  0.711   1.069   0.761      -0.293     -0.567     -0.003
C6    -1.059  0.634   -0.120  -1.088  0.649   -0.110  -0.488     0.686      0.351      0.014
C7    -0.433  1.228   -1.376  -0.456  1.212   -1.347  -1.243     0.874      4.857      0.078
C8    -0.303  0.538   -2.424  -0.300  0.532   -2.481  1.342      -1.212     -6.357     0.187
C9    -0.771  -0.864  -2.641  -0.747  -0.881  -2.647  0.214      -0.609     0.531      0.006
O10   -1.698  -0.904  -3.774  -1.685  -0.902  -3.773  0.149      0.687      0.524      0.002
C11   -1.426  -1.831  -4.667  -1.468  -1.856  -4.677  -1.724     -1.200     -0.765     0.055
F12   -2.398  -1.781  -5.607  -2.419  -1.799  -5.592  0.718      -0.024     0.521      -0.003
F13   -0.264  -1.715  -5.278  -0.286  -1.725  -5.296  0.531      0.194      -0.090     -0.006
F14   -1.460  -3.095  -4.147  -1.472  -3.088  -4.144  0.162      0.657      -0.154     0.001
C15   -1.456  -1.444  -1.421  -1.428  -1.441  -1.444  0.572      -0.123     -1.267     0.022
C16   -1.552  -0.758  -0.295  -1.584  -0.751  -0.316  -0.489     -0.282     0.360      0.003
C17   1.128   0.012   1.039   1.077   0.015   1.032   -2.209     0.242      -1.293     0.061
C18   1.934   0.046   2.129   1.947   0.056   2.110   1.904      -0.970     -0.793     0.015
H19   2.263   1.547   5.148   2.288   1.557   5.159   -0.185     0.692      0.496      0.004
H20   3.579   0.993   4.138   3.601   1.010   4.114   1.037      0.473      -0.395     0.020
H21   2.599   -0.145  4.935   2.583   -0.165  4.935   -0.189     -0.030     0.008      0.002
H22   0.184   2.111   4.149   0.179   2.067   4.165   0.290      -0.582     -0.719     0.006
H23   -1.386  2.018   2.278   -1.373  1.997   2.252   1.048      -0.788     -0.203     0.018
H24   -1.976  1.224   0.127   -1.947  1.278   0.147   0.703      -0.099     -0.044     0.007
H25   -0.115  2.233   -1.275  -0.101  2.233   -1.282  0.375      0.755      -0.120     0.003
H26   0.175   1.028   -3.354  0.163   0.992   -3.344  -0.780     -0.912     1.468      0.028
H27   0.069   -1.497  -2.967  0.103   -1.508  -2.930  -0.082     0.224      0.432      0.005
H28   -1.822  -2.455  -1.549  -1.801  -2.454  -1.528  -0.117     0.050      0.200      0.001
H29   -2.074  -1.203  0.555   -2.075  -1.216  0.531   0.267      0.143      -0.155     0.001
H30   1.373   -0.548  0.133   1.332   -0.561  0.152   0.064      0.148      0.349      0.001
H31   2.901   -0.451  2.095   2.881   -0.491  2.063   -0.167     -0.088     0.018      0.003

Sum of the work: 0.665 eV. Energy above the relaxed shape: 0.666 eV